## Bond lengths and angles of CC(=O)Nc1nc(CNC(=O)Nc2nnc[nH]2)c(C(F)(F)F)o1, computed (isolated molecules, atoms numbered as in the SMILES, hydrogens last)

| bond | length (Å) |
| --- | --- |
| C1-C2 | 1.505 |
| C2=O3 | 1.203 |
| C2-N4 | 1.398 |
| N4-C5 | 1.364 |
| C5:N6 | 1.297 |
| N6:C7 | 1.389 |
| C7-C8 | 1.495 |
| C8-N9 | 1.454 |
| N9-C10 | 1.371 |
| C10=O11 | 1.224 |
| C10-N12 | 1.372 |
| N12-C13 | 1.382 |
| C13:N14 | 1.306 |
| N14:N15 | 1.389 |
| N15:C16 | 1.303 |
| C16:N17 | 1.366 |
| C7:C18 | 1.350 |
| C18-C19 | 1.484 |
| C19-F20 | 1.332 |
| C19-F21 | 1.332 |
| C19-F22 | 1.337 |
| C18:O23 | 1.377 |
| O23:C5 | 1.335 |
| N17:C13 | 1.352 |

| angle | value (degrees) |
| --- | --- |
| C1-C2-O3 | 124.9 |
| C1-C2-N4 | 112.7 |
| O3-C2-N4 | 122.4 |
| C2-N4-C5 | 127.4 |
| N4-C5-N6 | 124.2 |
| N4-C5-O23 | 120.8 |
| N6-C5-O23 | 115.0 |
| C5-N6-C7 | 104.6 |
| N6-C7-C8 | 119.1 |
| N6-C7-C18 | 108.0 |
| C8-C7-C18 | 132.9 |
| C7-C8-N9 | 113.3 |
| C8-N9-C10 | 126.1 |
| N9-C10-O11 | 121.4 |